# Computed bond dissociation enthalpies of COc1ccc([N+](=O)[O-])o1 (gas phase, 298.15 K, machine-learned potential, ±0.5 kcal/mol)

{"bond": "C-H", "radicals_formed": "COc1c[c]c([N+](=O)[O-])o1 + [H] (hydrogen atom)", "bond_dissociation_enthalpy_kcal_per_mol": 121.8}
{"bond": "C-H", "radicals_formed": "COc1[c]cc([N+](=O)[O-])o1 + [H] (hydrogen atom)", "bond_dissociation_enthalpy_kcal_per_mol": 121.3}
{"bond": "C-O", "radicals_formed": "C[O] (methoxy radical) + O=[N+]([O-])c1cc[c]o1", "bond_dissociation_enthalpy_kcal_per_mol": 111.1}
{"bond": "C-H", "radicals_formed": "[CH2]Oc1ccc([N+](=O)[O-])o1 + [H] (hydrogen atom)", "bond_dissociation_enthalpy_kcal_per_mol": 99.5}
{"bond": "C-N", "radicals_formed": "COc1cc[c]o1 + O=[N+][O-]", "bond_dissociation_enthalpy_kcal_per_mol": 77.7}
{"bond": "C-O", "radicals_formed": "[CH3] (methyl radical) + [O]c1ccc([N+](=O)[O-])o1", "bond_dissociation_enthalpy_kcal_per_mol": 48.5}